Calculated reaction energies (isolated molecules, 298.15 K, from a machine-learned potential, ±3 kJ/mol)

| reaction | type | ΔH (kJ/mol) |
| --- | --- | --- |
| C=CC(OC=CSC)C(N)=O + C = C=CCOC=CSC + CC(N)=O | exchange of groups with methane | 26.7 |
| C=CC(OC=CSC)C(N)=O + C=CC=C = C=CC(OC1CC=CCC1SC)C(N)=O | Diels-Alder reaction with 1,3-butadiene | -161.6 |